Calculated enthalpies of homolysis (gas phase, 298.15 K, from a machine-learned potential, ±1.8 kJ/mol)

ClC1CCN=N1

bond: radicals formed | enthalpy of homolysis (kJ/mol)
C-Cl: chlorine atom, [Cl] + [CH]1CCN=N1 | 289.6
C-H: Cl[C]1CCN=N1 + hydrogen atom, [H] | 351.4
C-H: ClC1[CH]CN=N1 + hydrogen atom, [H] | 411.1
C-H: ClC1C[CH]N=N1 + hydrogen atom, [H] | 362.7

ClCC1CCN=N1

C-Cl: chlorine atom, [Cl] + [CH2]C1CCN=N1 | 354.2
C-C: [CH2]Cl + [CH]1CCN=N1 | 313.5
C-H: Cl[CH]C1CCN=N1 + hydrogen atom, [H] | 407.8
C-H: ClC[C]1CCN=N1 + hydrogen atom, [H] | 352.9
C-H: ClCC1[CH]CN=N1 + hydrogen atom, [H] | 414.2
C-H: ClCC1C[CH]N=N1 + hydrogen atom, [H] | 360.2